**Bond strengths (computed, gas phase, 298.15 K, ±0.02 eV)**

COCC=CBr:

{"bond": "C-O", "radicals_formed": "[CH3] + [O]CC=CBr", "bond_dissociation_enthalpy_ev": 3.636}
{"bond": "C-O", "radicals_formed": "C[O] + [CH2]C=CBr", "bond_dissociation_enthalpy_ev": 2.994}
{"bond": "C-C", "radicals_formed": "[CH2]OC + [CH]=CBr", "bond_dissociation_enthalpy_ev": 4.175}
{"bond": "C-Br", "radicals_formed": "[CH]=CCOC + [Br]", "bond_dissociation_enthalpy_ev": 3.497}
{"bond": "C-H", "radicals_formed": "[CH2]OCC=CBr + [H]", "bond_dissociation_enthalpy_ev": 4.197}
{"bond": "C-H", "radicals_formed": "CO[CH]C=CBr + [H]", "bond_dissociation_enthalpy_ev": 3.457}
{"bond": "C-H", "radicals_formed": "COC[C]=CBr + [H]", "bond_dissociation_enthalpy_ev": 4.664}
{"bond": "C-H", "radicals_formed": "COCC=[C]Br + [H]", "bond_dissociation_enthalpy_ev": 4.699}

COCC=CC(=O)O:

{"bond": "C-O", "radicals_formed": "[CH3] + [O]CC=CC(=O)O", "bond_dissociation_enthalpy_ev": 3.662}
{"bond": "C-O", "radicals_formed": "C[O] + [CH2]C=CC(=O)O", "bond_dissociation_enthalpy_ev": 2.987}
{"bond": "C-C", "radicals_formed": "[CH2]OC + [CH]=CC(=O)O", "bond_dissociation_enthalpy_ev": 4.316}
{"bond": "C-C", "radicals_formed": "[CH]=CCOC + O=[C]O", "bond_dissociation_enthalpy_ev": 4.595}
{"bond": "C-O", "radicals_formed": "COCC=C[C]=O + [OH]", "bond_dissociation_enthalpy_ev": 4.719}
{"bond": "C-H", "radicals_formed": "[CH2]OCC=CC(=O)O + [H]", "bond_dissociation_enthalpy_ev": 4.198}
{"bond": "C-H", "radicals_formed": "CO[CH]C=CC(=O)O + [H]", "bond_dissociation_enthalpy_ev": 3.358}
{"bond": "C-H", "radicals_formed": "COC[C]=CC(=O)O + [H]", "bond_dissociation_enthalpy_ev": 4.831}
{"bond": "C-H", "radicals_formed": "COCC=[C]C(=O)O + [H]", "bond_dissociation_enthalpy_ev": 4.928}
{"bond": "O-H", "radicals_formed": "COCC=CC([O])=O + [H]", "bond_dissociation_enthalpy_ev": 4.744}

COCC=CC(=O)OC:

{"bond": "C-O", "radicals_formed": "[CH3] + COC(=O)C=CC[O]", "bond_dissociation_enthalpy_ev": 3.654}
{"bond": "C-O", "radicals_formed": "C[O] + [CH2]C=CC(=O)OC", "bond_dissociation_enthalpy_ev": 2.987}
{"bond": "C-C", "radicals_formed": "[CH2]OC + [CH]=CC(=O)OC", "bond_dissociation_enthalpy_ev": 4.318}
{"bond": "C-C", "radicals_formed": "[CH]=CCOC + CO[C]=O", "bond_dissociation_enthalpy_ev": 4.634}
{"bond": "C-O", "radicals_formed": "COCC=C[C]=O + C[O]", "bond_dissociation_enthalpy_ev": 4.328}
{"bond": "C-O", "radicals_formed": "COCC=CC([O])=O + [CH3]", "bond_dissociation_enthalpy_ev": 3.793}
{"bond": "C-H", "radicals_formed": "[CH2]OCC=CC(=O)OC + [H]", "bond_dissociation_enthalpy_ev": 4.193}
{"bond": "C-H", "radicals_formed": "CO[CH]C=CC(=O)OC + [H]", "bond_dissociation_enthalpy_ev": 3.368}
{"bond": "C-H", "radicals_formed": "COC[C]=CC(=O)OC + [H]", "bond_dissociation_enthalpy_ev": 4.817}
{"bond": "C-H", "radicals_formed": "COCC=[C]C(=O)OC + [H]", "bond_dissociation_enthalpy_ev": 4.902}
{"bond": "C-H", "radicals_formed": "[CH2]OC(=O)C=CCOC + [H]", "bond_dissociation_enthalpy_ev": 4.289}

COCC=CC(F)(F)F:

{"bond": "C-O", "radicals_formed": "[CH3] + [O]CC=CC(F)(F)F", "bond_dissociation_enthalpy_ev": 3.667}
{"bond": "C-O", "radicals_formed": "C[O] + [CH2]C=CC(F)(F)F", "bond_dissociation_enthalpy_ev": 3.104}
{"bond": "C-C", "radicals_formed": "[CH2]OC + [CH]=CC(F)(F)F", "bond_dissociation_enthalpy_ev": 4.336}
{"bond": "C-C", "radicals_formed": "[CH]=CCOC + F[C](F)F", "bond_dissociation_enthalpy_ev": 4.801}
{"bond": "C-F", "radicals_formed": "COCC=C[C](F)F + [F]", "bond_dissociation_enthalpy_ev": 5.065}
{"bond": "C-H", "radicals_formed": "[CH2]OCC=CC(F)(F)F + [H]", "bond_dissociation_enthalpy_ev": 4.206}
{"bond": "C-H", "radicals_formed": "CO[CH]C=CC(F)(F)F + [H]", "bond_dissociation_enthalpy_ev": 3.477}
{"bond": "C-H", "radicals_formed": "COC[C]=CC(F)(F)F + [H]", "bond_dissociation_enthalpy_ev": 4.840}
{"bond": "C-H", "radicals_formed": "COCC=[C]C(F)(F)F + [H]", "bond_dissociation_enthalpy_ev": 4.986}

COCC=CC(N)=O:

{"bond": "C-O", "radicals_formed": "[CH3] + NC(=O)C=CC[O]", "bond_dissociation_enthalpy_ev": 3.648}
{"bond": "C-O", "radicals_formed": "C[O] + [CH2]C=CC(N)=O", "bond_dissociation_enthalpy_ev": 3.009}
{"bond": "C-C", "radicals_formed": "[CH2]OC + [CH]=CC(N)=O", "bond_dissociation_enthalpy_ev": 4.268}
{"bond": "C-C", "radicals_formed": "[CH]=CCOC + N[C]=O", "bond_dissociation_enthalpy_ev": 4.365}
{"bond": "C-N", "radicals_formed": "COCC=C[C]=O + [NH2]", "bond_dissociation_enthalpy_ev": 4.262}
{"bond": "C-H", "radicals_formed": "[CH2]OCC=CC(N)=O + [H]", "bond_dissociation_enthalpy_ev": 4.192}
{"bond": "C-H", "radicals_formed": "CO[CH]C=CC(N)=O + [H]", "bond_dissociation_enthalpy_ev": 3.390}
{"bond": "C-H", "radicals_formed": "COC[C]=CC(N)=O + [H]", "bond_dissociation_enthalpy_ev": 4.773}
{"bond": "C-H", "radicals_formed": "COCC=[C]C(N)=O + [H]", "bond_dissociation_enthalpy_ev": 4.819}
{"bond": "N-H", "radicals_formed": "COCC=CC([NH])=O + [H]", "bond_dissociation_enthalpy_ev": 4.844}

COCC=CC1CC1:

{"bond": "C-O", "radicals_formed": "[CH3] + [O]CC=CC1CC1", "bond_dissociation_enthalpy_ev": 3.631}
{"bond": "C-O", "radicals_formed": "C[O] + [CH2]C=CC1CC1", "bond_dissociation_enthalpy_ev": 2.964}
{"bond": "C-C", "radicals_formed": "[CH2]OC + [CH]=CC1CC1", "bond_dissociation_enthalpy_ev": 4.183}
{"bond": "C-C", "radicals_formed": "[CH]=CCOC + [CH]1CC1", "bond_dissociation_enthalpy_ev": 4.779}
{"bond": "C-H", "radicals_formed": "[CH2]OCC=CC1CC1 + [H]", "bond_dissociation_enthalpy_ev": 4.163}
{"bond": "C-H", "radicals_formed": "CO[CH]C=CC1CC1 + [H]", "bond_dissociation_enthalpy_ev": 3.495}
{"bond": "C-H", "radicals_formed": "COC[C]=CC1CC1 + [H]", "bond_dissociation_enthalpy_ev": 4.733}
{"bond": "C-H", "radicals_formed": "COCC=[C]C1CC1 + [H]", "bond_dissociation_enthalpy_ev": 4.631}
{"bond": "C-H", "radicals_formed": "COCC=C[C]1CC1 + [H]", "bond_dissociation_enthalpy_ev": 4.124}
{"bond": "C-H", "radicals_formed": "COCC=CC1[CH]C1 + [H]", "bond_dissociation_enthalpy_ev": 4.716}

COCC=CCC#N:

{"bond": "C-O", "radicals_formed": "[CH3] + N#CCC=CC[O]", "bond_dissociation_enthalpy_ev": 3.642}
{"bond": "C-O", "radicals_formed": "C[O] + [CH2]C=CCC#N", "bond_dissociation_enthalpy_ev": 3.099}
{"bond": "C-C", "radicals_formed": "[CH2]OC + [CH]=CCC#N", "bond_dissociation_enthalpy_ev": 4.299}
{"bond": "C-C", "radicals_formed": "[CH]=CCOC + [CH2]C#N", "bond_dissociation_enthalpy_ev": 4.121}
{"bond": "C-C", "radicals_formed": "[CH2]C=CCOC + [C]#N", "bond_dissociation_enthalpy_ev": 4.625}
{"bond": "C-H", "radicals_formed": "[CH2]OCC=CCC#N + [H]", "bond_dissociation_enthalpy_ev": 4.193}
{"bond": "C-H", "radicals_formed": "CO[CH]C=CCC#N + [H]", "bond_dissociation_enthalpy_ev": 3.511}
{"bond": "C-H", "radicals_formed": "COC[C]=CCC#N + [H]", "bond_dissociation_enthalpy_ev": 4.807}
{"bond": "C-H", "radicals_formed": "COCC=[C]CC#N + [H]", "bond_dissociation_enthalpy_ev": 4.838}
{"bond": "C-H", "radicals_formed": "COCC=C[CH]C#N + [H]", "bond_dissociation_enthalpy_ev": 3.519}

COCC=CCF:

{"bond": "C-O", "radicals_formed": "[CH3] + [O]CC=CCF", "bond_dissociation_enthalpy_ev": 3.626}
{"bond": "C-O", "radicals_formed": "C[O] + [CH2]C=CCF", "bond_dissociation_enthalpy_ev": 3.071}
{"bond": "C-C", "radicals_formed": "[CH2]OC + [CH]=CCF", "bond_dissociation_enthalpy_ev": 4.255}
{"bond": "C-C", "radicals_formed": "[CH]=CCOC + [CH2]F", "bond_dissociation_enthalpy_ev": 4.460}
{"bond": "C-F", "radicals_formed": "[CH2]C=CCOC + [F]", "bond_dissociation_enthalpy_ev": 4.240}
{"bond": "C-H", "radicals_formed": "[CH2]OCC=CCF + [H]", "bond_dissociation_enthalpy_ev": 4.183}
{"bond": "C-H", "radicals_formed": "CO[CH]C=CCF + [H]", "bond_dissociation_enthalpy_ev": 3.494}
{"bond": "C-H", "radicals_formed": "COC[C]=CCF + [H]", "bond_dissociation_enthalpy_ev": 4.777}
{"bond": "C-H", "radicals_formed": "COCC=[C]CF + [H]", "bond_dissociation_enthalpy_ev": 4.813}
{"bond": "C-H", "radicals_formed": "COCC=C[CH]F + [H]", "bond_dissociation_enthalpy_ev": 3.663}